## Calculated bonds broken and formed (isolated molecules, 298.15 K, bond dissociation enthalpies in kJ/mol, machine-learned potential, ±1.9 kJ/mol)

CCC1CCC1 (ethylcyclobutane) + O (water) → OCC1CCC1 (hydroxymethylcyclobutane) + C (methane): ΔH 39 kJ/mol
  broken: C-C in CCC1CCC1 (ethylcyclobutane) 371, O-H in O (water) 496
  formed: C-O in OCC1CCC1 (hydroxymethylcyclobutane) 390, C-H in C (methane) 438

CCCC(C)=O + CCl (chloromethane) → C (methane) + CC(=O)CCCCl: ΔH -24 kJ/mol
  broken: H-C in CCCC(C)=O 424, C-Cl in CCl (chloromethane) 350
  formed: H-C in C (methane) 438, C-Cl in CC(=O)CCCCl 360

CCCC(F)(F)F + C (methane) → CCCC (butane) + FC(F)F (fluoroform): ΔH 44 kJ/mol
  broken: C-C in CCCC(F)(F)F 426, C-H in C (methane) 438
  formed: C-C in CCCC (butane) 374, C-H in FC(F)F (fluoroform) 446

CCCCC#N + F (hydrogen fluoride) → CCCF + CC#N (acetonitrile): ΔH 42 kJ/mol
  broken: C-C in CCCCC#N 349, F-H in F (hydrogen fluoride) 570
  formed: C-F in CCCF 474, C-H in CC#N (acetonitrile) 403

CCCCC(C)(C)C + BrBr (bromine) → CCCCBr + CC(C)(C)Br: ΔH -45 kJ/mol
  broken: C-C in CCCCC(C)(C)C 358, Br-Br in BrBr (bromine) 192
  formed: C-Br in CCCCBr 298, C-Br in CC(C)(C)Br 297